# Bond dissociation enthalpy by substituent, calculated (gas phase, 298.15 K, machine-learned potential, ±2 kJ/mol)

substituent,molecule,product,bond dissociation enthalpy (kJ/mol)
methoxycarbonyl,COC(=O)c1cccc(C(=O)OCC(C)(C)C)c1,COC(=O)c1[c]c(C(=O)OCC(C)(C)C)ccc1 + [H],479
bromo,CC(C)(C)COC(=O)c1cccc(Br)c1,CC(C)(C)COC(=O)c1[c]c(Br)ccc1 + [H],480
ethynyl,C#Cc1cccc(C(=O)OCC(C)(C)C)c1,C#Cc1[c]c(C(=O)OCC(C)(C)C)ccc1 + [H],480
hydroxy,CC(C)(C)COC(=O)c1cccc(O)c1,CC(C)(C)COC(=O)c1[c]c(O)ccc1 + [H],479
nitro,CC(C)(C)COC(=O)c1cccc([N+](=O)[O-])c1,CC(C)(C)COC(=O)c1[c]c([N+](=O)[O-])ccc1 + [H],487
aminomethyl,CC(C)(C)COC(=O)c1cccc(CN)c1,CC(C)(C)COC(=O)c1[c]c(CN)ccc1 + [H],475
H,CC(C)(C)COC(=O)c1ccccc1,CC(C)(C)COC(=O)c1[c]cccc1 + [H],475
trifluoromethyl,CC(C)(C)COC(=O)c1cccc(C(F)(F)F)c1,CC(C)(C)COC(=O)c1[c]c(C(F)(F)F)ccc1 + [H],481
tert-butyl,CC(C)(C)COC(=O)c1cccc(C(C)(C)C)c1,CC(C)(C)COC(=O)c1[c]c(C(C)(C)C)ccc1 + [H],468
carbamoyl,CC(C)(C)COC(=O)c1cccc(C(N)=O)c1,CC(C)(C)COC(=O)c1[c]c(C(N)=O)ccc1 + [H],468
amino,CC(C)(C)COC(=O)c1cccc(N)c1,CC(C)(C)COC(=O)c1[c]c(N)ccc1 + [H],478
ethyl,CCc1cccc(C(=O)OCC(C)(C)C)c1,CCc1[c]c(C(=O)OCC(C)(C)C)ccc1 + [H],474
methylsulfonyl,CC(C)(C)COC(=O)c1cccc(S(C)(=O)=O)c1,CC(C)(C)COC(=O)c1[c]c(S(C)(=O)=O)ccc1 + [H],482
methyl,Cc1cccc(C(=O)OCC(C)(C)C)c1,Cc1[c]c(C(=O)OCC(C)(C)C)ccc1 + [H],474
mercapto,CC(C)(C)COC(=O)c1cccc(S)c1,CC(C)(C)COC(=O)c1[c]c(S)ccc1 + [H],476
acetyl,CC(=O)c1cccc(C(=O)OCC(C)(C)C)c1,CC(=O)c1[c]c(C(=O)OCC(C)(C)C)ccc1 + [H],472
acetamido,CC(=O)Nc1cccc(C(=O)OCC(C)(C)C)c1,CC(=O)Nc1[c]c(C(=O)OCC(C)(C)C)ccc1 + [H],480
isopropyl,CC(C)c1cccc(C(=O)OCC(C)(C)C)c1,CC(C)c1[c]c(C(=O)OCC(C)(C)C)ccc1 + [H],471
cyclopropyl,CC(C)(C)COC(=O)c1cccc(C2CC2)c1,CC(C)(C)COC(=O)c1[c]c(C2CC2)ccc1 + [H],478
acetoxy,CC(=O)Oc1cccc(C(=O)OCC(C)(C)C)c1,CC(=O)Oc1[c]c(C(=O)OCC(C)(C)C)ccc1 + [H],480

substituent,molecule,product,bond dissociation enthalpy (kJ/mol)
methoxycarbonyl,COC(=O)c1nc(S)c[nH]1,COC(=O)C1=NC(S)=C[N]1 + [H],391
cyclopropyl,Sc1c[nH]c(C2CC2)n1,SC1=C[N]C(C2CC2)=N1 + [H],352
benzyl,Sc1c[nH]c(Cc2ccccc2)n1,SC1=C[N]C(Cc2ccccc2)=N1 + [H],366
hydroxymethyl,OCc1nc(S)c[nH]1,OCC1=NC(S)=C[N]1 + [H],362
fluoro,Fc1nc(S)c[nH]1,FC1=NC(S)=C[N]1 + [H],347
acetyl,CC(=O)c1nc(S)c[nH]1,CC(=O)C1=NC(S)=C[N]1 + [H],394
nitro,O=[N+]([O-])c1nc(S)c[nH]1,O=[N+]([O-])C1=NC(S)=C[N]1 + [H],384
methylsulfonyl,CS(=O)(=O)c1nc(S)c[nH]1,CS(=O)(=O)C1=NC(S)=C[N]1 + [H],386
acetoxy,CC(=O)Oc1nc(S)c[nH]1,CC(=O)OC1=NC(S)=C[N]1 + [H],364
formyl,O=Cc1nc(S)c[nH]1,O=CC1=NC(S)=C[N]1 + [H],391
aminomethyl,NCc1nc(S)c[nH]1,NCC1=NC(S)=C[N]1 + [H],369
acetamido,CC(=O)Nc1nc(S)c[nH]1,CC(=O)NC1=NC(S)=C[N]1 + [H],355
tert-butyl,CC(C)(C)c1nc(S)c[nH]1,CC(C)(C)C1=NC(S)=C[N]1 + [H],360
ethynyl,C#Cc1nc(S)c[nH]1,C#CC1=NC(S)=C[N]1 + [H],362
hydroxy,Oc1nc(S)c[nH]1,OC1=NC(S)=C[N]1 + [H],342
dimethylamino,CN(C)c1nc(S)c[nH]1,CN(C)C1=NC(S)=C[N]1 + [H],304
cyano,N#Cc1nc(S)c[nH]1,N#CC1=NC(S)=C[N]1 + [H],368
methoxy,COc1nc(S)c[nH]1,COC1=NC(S)=C[N]1 + [H],342
amino,Nc1nc(S)c[nH]1,NC1=NC(S)=C[N]1 + [H],317